Conformers of C(/C=C\C1CC1)=C/C=C/c1cccs1 (computed, isolated molecules, atoms numbered as in the SMILES, hydrogens last, from a machine-learned potential, ±0.1 kcal/mol)

conformer: shape, ΔE (kcal/mol)
- 1: C7-C1-C2-C3 -51°; C2-C3-C4-C5 -154°; C1-C7-C8-C9 177°; C8-C9-C10-C11 -177°, 0.00
- 2: C7-C1-C2-C3 180°; C2-C3-C4-C5 -77°; C1-C7-C8-C9 -180°; C8-C9-C10-C11 -180°, 0.65
- 3: C7-C1-C2-C3 50°; C2-C3-C4-C5 154°; C1-C7-C8-C9 -176°; C8-C9-C10-C11 -8°, 1.16
- 4: C7-C1-C2-C3 -180°; C2-C3-C4-C5 -78°; C1-C7-C8-C9 -180°; C8-C9-C10-C11 1°, 1.76
- 5: C7-C1-C2-C3 180°; C2-C3-C4-C5 -36°; C1-C7-C8-C9 180°; C8-C9-C10-C11 -180°, 1.95